Dissociation curves of O=S(=O)(O)CBr and CC, Br···C, computed (gas phase, molecules kept rigid in the shapes that they have in contact, zero with the same shapes far apart, ±0.1 kcal/mol):

distance (Å)  interaction energy (kcal/mol)
3.60          -1.4
3.80          -3.0
4.00          -3.4
4.20          -3.2
4.40          -2.7
4.70          -2.0
5.00          -1.4
5.50          -0.7
6.00          -0.4
7.00          -0.2
8.00          -0.1
10.00         0.0